# Enthalpies of isomers of C8H10F3N3O4S (computed, gas phase, 298.15 K, from a machine-learned potential, ±0.04 eV)

| isomer | ΔH relative to the lowest isomer listed (eV) |
| --- | --- |
| CS(=O)(=O)c1cncc(OC(F)(F)F)c1[C@H](N)NO | 0.962 |
| C[C@H](CN)c1c(C(=O)S(N)(=O)=O)noc1C(F)(F)F | 1.002 |
| O=S(=O)(c1cnco1)[C@H]1NCC[C@H](OC(F)(F)F)N1 | 0.000 |